# Computed reaction enthalpies from bond strengths (isolated molecules, 298.15 K, bond dissociation enthalpies in kJ/mol, ±2 kJ/mol)

CC(=O)OCCCC(N)=O + CCl -> CC(=O)OCCC(C)C(N)=O + Cl
Broken: C-H in CC(=O)OCCCC(N)=O 401, C-Cl in CCl 350
Formed: C-C in CC(=O)OCCC(C)C(N)=O 358, H-Cl in Cl 431
ΔH = 751 - 789 = -38 kJ/mol

CC(=O)OCCCC=O + N -> CC(=O)OCCC(N)C=O + [H][H]
Broken: C-H in CC(=O)OCCCC=O 379, N-H in N 449
Formed: C-N in CC(=O)OCCC(N)C=O 321, H-H in [H][H] 435
ΔH = 828 - 756 = 72 kJ/mol